Computed geometry of N#C[C@]1(S(=O)(=O)N[C@@H]2CC[C@H](CN)CC2)CNC[C@H](C(F)F)C1, C14H24F2N4O2S (gas phase, Å, at the energy minimum)

Rotational constants (GHz): 0.404, 0.145, 0.130

47
N#C[C@]1(S(=O)(=O)N[C@@H]2CC[C@H](CN)CC2)CNC[C@H](C(F)F)C1
H 0.3067 3.5981 -0.9767
H 1.7377 0.2315 -2.6162
H 3.4625 1.6216 -1.4682
H 1.0809 -2.4726 1.3256
C 0.2141 2.5374 -0.7271
O 2.4533 -0.5021 2.1148
C -0.4333 1.7932 -1.8884
C -1.2208 -0.0195 1.1649
C -0.3286 -1.0491 3.2435
H 2.0786 2.6567 0.3298
H -1.1145 -0.4582 -3.4238
H -1.4229 2.2103 -2.0847
N -0.5156 -0.2718 -4.2165
H 2.3477 0.0566 -0.2590
C 1.6163 2.0246 -0.4277
N -2.1521 0.4656 0.6790
N 1.5828 0.6252 0.0799
H -0.5861 0.7508 -1.5996
C 2.4748 2.0350 -1.6886
N -0.9112 -3.0062 1.1484
H 0.2555 -1.8151 -0.0972
H -1.9259 -4.0659 2.6233
C -2.7997 -1.6629 3.3505
C -0.0887 -0.7306 1.7540
H -1.7700 -2.6938 0.7137
C -1.3710 -2.1505 3.4683
H -3.1171 -1.3628 2.3538
C -1.1103 -3.3497 2.5496
H 2.4508 1.3762 -3.7393
H 0.3359 -0.7987 -4.0798
H 0.5418 2.9052 -3.4296
H -0.4022 2.4774 0.1686
H -1.2785 -2.4782 4.5067
C -0.2394 1.1547 -4.3387
F -3.6348 -2.6558 3.7673
H -1.1878 1.6543 -4.5452
H 0.6255 -1.3995 3.6397
H 0.3856 1.2934 -5.2233
C 0.4262 1.8506 -3.1474
H -0.5982 -0.1410 3.7789
S 1.3803 0.3331 1.6707
H -0.2035 -3.8526 2.8921
O 1.0591 1.5554 2.3302
H 2.6277 3.0800 -1.9663
C 1.8178 1.2972 -2.8528
C 0.1468 -2.0418 0.9621
F -2.9962 -0.6055 4.1806